**Conformers (computed, gas phase, atoms numbered as in the SMILES, hydrogens last, machine-learned potential, ±0.1 kcal/mol)**

CSC[C@H](C)S(C)(=O)=O

conformer	shape	energy above the lowest (kcal/mol)
1	C1-S2-C3-C4 -76°; S2-C3-C4-C5 -70°; C3-C4-S6-C7 -178°	0.00
2	C1-S2-C3-C4 -72°; S2-C3-C4-C5 -67°; C3-C4-S6-C7 -66°	0.73
3	C1-S2-C3-C4 -177°; S2-C3-C4-C5 -67°; C3-C4-S6-C7 -175°	0.85
4	C1-S2-C3-C4 98°; S2-C3-C4-C5 -63°; C3-C4-S6-C7 -173°	1.12
5	C1-S2-C3-C4 176°; S2-C3-C4-C5 -73°; C3-C4-S6-C7 -70°	1.21

CSC[C@H](C)c1ccccc1

conformer	shape	energy above the lowest (kcal/mol)
1	C1-S2-C3-C4 -87°; S2-C3-C4-C5 -172°; C3-C4-C6-C7 70°	0.00
2	C1-S2-C3-C4 -71°; S2-C3-C4-C5 -63°; C3-C4-C6-C7 -113°	0.48
3	C1-S2-C3-C4 64°; S2-C3-C4-C5 -179°; C3-C4-C6-C7 -122°	0.92
4	C1-S2-C3-C4 -179°; S2-C3-C4-C5 -64°; C3-C4-C6-C7 -113°	1.01
5	C1-S2-C3-C4 175°; S2-C3-C4-C5 -175°; C3-C4-C6-C7 -116°	1.15

C#CCC/N=N/C

conformer	shape	energy above the lowest (kcal/mol)
1	C2-C3-C4-N5 -176°; C3-C4-N5-N6 -120°	0.00
2	C2-C3-C4-N5 -67°; C3-C4-N5-N6 124°	0.16
3	C2-C3-C4-N5 -67°; C3-C4-N5-N6 -121°	1.04

C=C(C)C/N=N/C

conformer	shape	energy above the lowest (kcal/mol)
1	C1-C2-C4-N5 -118°; C2-C4-N5-N6 124°	0.00
2	C1-C2-C4-N5 123°; C2-C4-N5-N6 119°	0.22
3	C1-C2-C4-N5 -4°; C2-C4-N5-N6 124°	0.50

C=CCC/N=N/C

conformer	shape	energy above the lowest (kcal/mol)
1	C1-C2-C3-C4 -118°; C2-C3-C4-N5 -173°; C3-C4-N5-N6 -116°	0.00
2	C1-C2-C3-C4 -117°; C2-C3-C4-N5 179°; C3-C4-N5-N6 117°	0.06
3	C1-C2-C3-C4 -121°; C2-C3-C4-N5 -65°; C3-C4-N5-N6 -125°	0.42
4	C1-C2-C3-C4 -127°; C2-C3-C4-N5 63°; C3-C4-N5-N6 117°	0.88

C/N=N\CBr

conformer	shape	energy above the lowest (kcal/mol)
1	N2-N3-C4-Br5 -86°	0.00
2	N2-N3-C4-Br5 179°	0.94